Distorted molecules: calculated positions (bohr), relaxed positions (bohr), forces (hartree/bohr, ±0.00018) and work on the way back, half of force times distance (hartree); atoms in the order of the SMILES, hydrogens last

## C/N=C\c1ccc(OC)cc1

{"atoms": ["C", "N", "C", "C", "C", "C", "C", "O", "C", "C", "C", "H", "H", "H", "H", "H", "H", "H", "H", "H", "H", "H"],
 "positions": [[-2.312, 1.315, -5.873], [-3.307, -1.208, -5.596], [-2.77, -2.66, -3.763], [-1.153, -1.364, -1.72], [-1.311, 0.938, -0.406], [-0.12, 1.378, 1.696], [1.765, -0.573, 3.046], [3.332, -0.075, 4.824], [2.801, 2.353, 6.381], [1.79, -2.746, 1.613], [0.477, -3.562, -0.266], [-0.551, 1.95, -4.862], [-2.097, 1.75, -8.069], [-3.91, 2.647, -5.193], [-3.59, -4.46, -3.513], [-2.18, 2.228, -1.446], [0.059, 3.216, 2.836], [3.831, 4.014, 4.433], [1.118, 2.967, 6.405], [4.739, 2.436, 7.771], [3.221, -4.188, 2.451], [0.385, -5.225, -0.698]],
 "relaxed_positions": [[-2.439, 1.273, -6.024], [-3.339, -1.282, -5.588], [-2.721, -2.475, -3.59], [-1.187, -1.672, -1.393], [-1.284, 0.737, -0.34], [0.157, 1.37, 1.77], [1.742, -0.432, 2.849], [3.233, -0.014, 4.892], [3.179, 2.441, 5.953], [1.842, -2.866, 1.833], [0.376, -3.471, -0.24], [-0.674, 1.719, -5.054], [-2.179, 1.517, -8.048], [-3.878, 2.626, -5.429], [-3.388, -4.42, -3.483], [-2.536, 2.144, -1.125], [0.012, 3.248, 2.548], [3.79, 3.854, 4.584], [1.292, 2.915, 6.638], [4.488, 2.402, 7.528], [3.067, -4.243, 2.711], [0.442, -5.37, -0.996]],
 "forces": [[-0.0188, 0.0387, -0.032], [-0.0143, -0.0182, -0.0336], [0.036, 0.1044, 0.0263], [0.0321, -0.1419, 0.0603], [-0.0002, -0.08, -0.0556], [0.1122, 0.0112, 0.1568], [-0.1051, 0.0617, -0.1153], [0.0022, 0.0344, 0.0731], [0.2633, -0.0249, -0.0912], [0.1115, -0.0465, 0.115], [-0.0928, 0.2537, -0.0525], [-0.0138, -0.0162, -0.0107], [-0.0034, -0.0105, 0.0483], [0.025, -0.0178, -0.0124], [-0.0037, -0.0189, 0.0002], [-0.0439, 0.0658, -0.0261], [-0.0181, -0.0224, -0.034], [-0.0311, -0.0366, 0.0589], [-0.1301, 0.0326, 0.0245], [-0.078, -0.0036, -0.0293], [-0.0227, 0.0184, -0.0108], [-0.0063, -0.1833, -0.0598]],
 "work": [[0.0028], [0.0008], [0.0128], [0.0312], [0.0062], [0.0213], [0.0169], [0.0034], [0.0682], [0.0183], [0.0155], [0.0037], [0.0019], [0.0021], [-0.0007], [0.0009], [0.005], [0.008], [-0.0093], [0.0134], [-0.0002], [0.022]]}

Sum of the work: 0.2442 hartree. Energy above the relaxed shape: 0.2750 hartree

## COCBCC=O

{"atoms": ["C", "O", "C", "B", "C", "C", "O", "H", "H", "H", "H", "H", "H", "H", "H", "H"],
 "positions": [[0.692, 4.578, 1.203], [1.104, 1.831, 0.778], [-0.015, 1.319, -1.41], [0.081, -1.689, -2.063], [0.223, -3.966, 0.156], [-1.944, -3.069, 2.019], [-3.819, -4.778, 2.695], [2.424, 5.267, 0.143], [1.356, 4.876, 3.13], [-1.109, 5.407, 0.817], [1.72, 2.247, -3.218], [-1.292, 2.091, -2.301], [-0.168, -2.768, -4.325], [2.046, -3.325, 0.809], [-0.202, -5.726, -0.94], [-1.582, -1.666, 3.519]],
 "relaxed_positions": [[0.959, 4.413, 1.113], [0.751, 1.777, 0.792], [0.177, 1.121, -1.733], [-0.056, -1.781, -2.178], [0.173, -3.75, 0.027], [-1.747, -3.266, 2.073], [-3.559, -4.608, 2.427], [2.465, 5.187, -0.073], [1.403, 4.76, 3.087], [-0.813, 5.362, 0.633], [1.616, 1.883, -3.034], [-1.604, 2.018, -2.341], [-0.405, -2.446, -4.301], [2.036, -3.4, 0.869], [0.026, -5.703, -0.591], [-1.423, -1.569, 3.227]],
 "forces": [[0.0915, -0.0231, 0.0142], [-0.0476, 0.0521, 0.047], [0.2035, -0.1385, -0.034], [-0.0168, -0.0235, -0.0202], [-0.06, 0.0628, -0.0299], [-0.0453, -0.1413, 0.0504], [0.0918, 0.0991, -0.0487], [-0.0326, 0.0117, -0.0015], [-0.0141, 0.0012, 0.0036], [-0.0097, -0.0046, -0.0081], [-0.0354, -0.0274, 0.0328], [-0.1508, 0.0967, -0.0619], [0.0046, 0.0319, 0.0352], [0.0109, -0.0166, 0.0141], [0.0129, 0.0121, 0.0274], [-0.0029, 0.0075, -0.0203]],
 "work": [[0.0135], [0.0073], [0.0387], [0.0034], [0.0102], [0.0108], [0.0269], [-0.001], [-0.0005], [-0.0006], [0.0098], [0.0212], [0.005], [0.001], [0.0064], [0.0031]]}

Sum of the work: 0.1554 hartree. Energy above the relaxed shape: 0.1718 hartree